## Conformers, calculated (gas phase, atoms numbered as in the SMILES, hydrogens last, ±0.4 kJ/mol)

### CP(C)Oc1ncnc(Cl)c1S

conformer	shape	ΔE (kJ/mol)
1	C1-P2-O4-C5 -177°; P2-O4-C5-N6 -13°; C9-C11-S12-H20 -180°	0.00
2	C1-P2-O4-C5 -82°; P2-O4-C5-N6 12°; C9-C11-S12-H20 1°	1.88
3	C1-P2-O4-C5 -52°; P2-O4-C5-N6 0°; C9-C11-S12-H20 -180°	11.13

### C#C[C@H]1CCC[C@H](C(C)C)N1

conformer	shape	ΔE (kJ/mol)
1	C6-C7-C8-C9 59°; C2 on C3 axial; C8 on C7 equatorial	0.00
2	C6-C7-C8-C9 70°; C2 on C3 axial; C8 on C7 equatorial	0.09
3	C6-C7-C8-C9 175°; C2 on C3 axial; C8 on C7 equatorial	8.74
4	C6-C7-C8-C9 -70°; C2 on C3 axial; C8 on C7 equatorial	9.31
5	C6-C7-C8-C9 177°	22.18

### O=C(CBr)[C@H](O)c1ccncc1

conformer	shape	ΔE (kJ/mol)
1	O1-C2-C3-Br4 -119°; O1-C2-C5-O6 1°; C2-C5-O6-H16 2°; C2-C5-C7-C8 -93°; hydrogen bond O6-H···O1 1.97 Å	0.00
2	O1-C2-C3-Br4 84°; O1-C2-C5-O6 -3°; C2-C5-O6-H16 5°; C2-C5-C7-C8 -95°; hydrogen bond O6-H···O1 1.98 Å	6.87
3	O1-C2-C3-Br4 97°; O1-C2-C5-O6 -160°; C2-C5-O6-H16 60°; C2-C5-C7-C8 -63°	10.67
4	O1-C2-C3-Br4 -80°; O1-C2-C5-O6 -128°; C2-C5-O6-H16 77°; C2-C5-C7-C8 -67°	20.07

### N[C@H]1N[C@H](S)CCS1

conformer	shape	ΔE (kJ/mol)
1	H9-N1-C2-N3 60°; N3-C4-S5-H14 55°; N1 on C2 axial; S5 on C4 equatorial	0.00
2	H9-N1-C2-N3 -66°; N3-C4-S5-H14 169°; N1 on C2 equatorial; S5 on C4 axial	2.95
3	H9-N1-C2-N3 -179°; N3-C4-S5-H14 -82°; N1 on C2 axial; S5 on C4 equatorial	4.34
4	H9-N1-C2-N3 60°; N3-C4-S5-H14 52°; N1 on C2 equatorial; S5 on C4 axial	6.32
5	H9-N1-C2-N3 33°; N3-C4-S5-H14 53°; N1 on C2 axial; S5 on C4 equatorial	12.73